Stick-man of single atoms of Mg and O, Mg11O9, calculated:

Start (Å):
Mg (2.14, 0.03, -0.06); Mg (1.07, 1.82, 0.00); Mg (-0.97, 1.82, -0.04); Mg (-2.12, -0.11, -0.05); Mg (-1.03, -1.91, -0.04); Mg (1.14, -1.97, -0.05); O (0.02, -4.22, -0.08); O (0.05, -6.53, -0.04); O (0.01, -8.53, -0.04); Mg (-5.10, -1.18, -0.04); Mg (-3.33, -2.24, 0.06); Mg (-1.57, -3.35, -0.02); Mg (3.41, -1.90, -0.02); Mg (5.13, -0.82, -0.02); O (-3.59, -14.28, -0.09); O (-2.47, -12.59, -0.08); O (-1.56, -11.15, -0.06); O (1.57, -11.13, -0.07); O (2.57, -12.67, 0.01); O (3.60, -14.29, 0.01)

Relaxed: Mg11O3 and 3 O2 (oxygen)
Energy released: 1054 kcal/mol, ±2%

Heated to 2200 K, 1.5 ps at each temperature: Mg6O3, 3 O2 (oxygen) and 5 Mg